**Computed electron affinities of radicals (gas phase, 298.15 K, from a machine-learned potential, ±0.018 eV)**

radical: anion, electron affinity (eV)
- C=C[C]([SiH3])C=O: C=C[C-]([SiH3])C=O, 2.409